# Reaction enthalpies from bond strengths, calculated (isolated molecules, 298.15 K, bond dissociation enthalpies in kJ/mol, machine-learned potential, ±2 kJ/mol)

O=CCOC(=O)CC=O + Br (hydrogen bromide) → O=CCC(=O)Br + O=CCO
Broken: C-O in O=CCOC(=O)CC=O 420.2, Br-H in Br (hydrogen bromide) 364.7
Formed: C-Br in O=CCC(=O)Br 285.2, O-H in O=CCO 454.2
ΔH = 784.9 - 739.4 = 45.5 kJ/mol